Deprotonation enthalpies, calculated (gas phase, 298.15 K, machine-learned potential, ±3 kJ/mol)

NNC(B(O)O)(c1nnsn1)S(N)(=O)=O

ion formed: atom, deprotonation enthalpy (kJ/mol)
[NH-]S(=O)(=O)C(NN)(B(O)O)c1nnsn1: N, 1357
NNC(B([O-])O)(c1nnsn1)S(N)(=O)=O: O, 1419

CC(C)C1CCCC1C=O

CC(C)C1CCC[C-]1C=O: C, 1515

O=S(=O)(CSc1cn(C=Cn2cccn2)nn1)Nc1nccnn1

O=S(=O)(CSc1cn(C=Cn2cccn2)nn1)[N-]c1nccnn1: N, 1325
O=S(=O)([CH-]Sc1cn(C=Cn2cccn2)nn1)Nc1nccnn1: C, 1414

CC(C)(C)N1CCN(S)CC1

CC(C)(C)N1CCN([S-])CC1: S, 1478

NCC1C(S)C1S(=O)(=O)Nc1c[nH]c(F)c1

NCC1C([S-])C1S(=O)(=O)Nc1c[nH]c(F)c1: S, 1384
NCC1C(S)C1S(=O)(=O)Nc1c[n-]c(F)c1: N, 1404
NCC1C(S)C1S(=O)(=O)[N-]c1c[nH]c(F)c1: N, 1405
NCC1[C-](S(=O)(=O)Nc2c[nH]c(F)c2)C1S: C, 1513